Bonds broken and formed, calculated (gas phase, 298.15 K, bond dissociation enthalpies in kcal/mol, ±0.5 kcal/mol):

CC(CCl)CS(C)(=O)=O + F -> CC(CF)CS(C)(=O)=O + Cl; broken C-Cl in CC(CCl)CS(C)(=O)=O 86.1, F-H in F 136.3; formed C-F in CC(CF)CS(C)(=O)=O 113.8, Cl-H in Cl 103.0; ΔH 222.4 - 216.8 = 5.6 kcal/mol